## Calculated vibrations (isolated molecules, harmonic)

### CC(=O)[C@@H]1Cc2ncnc(C[C@H]3CCNC3)c2C1, C14H19N3O

Harmonic vibrations (cm^-1): 16, 22, 38, 49, 53, 66, 101, 133, 143, 214, 229, 237, 275, 288, 294, 361, 408, 449, 496, 527, 538, 578, 600, 603, 621, 654, 669, 727, 785, 803, 833, 844, 860, 884, 913, 917, 946, 949, 956, 966, 981, 994, 1008, 1020, 1051, 1057, 1072, 1105, 1115, 1126, 1141, 1158, 1191, 1191, 1221, 1232, 1236, 1241, 1274, 1278, 1298, 1300, 1302, 1319, 1326, 1332, 1341, 1354, 1373, 1377, 1398, 1402, 1428, 1468, 1474, 1477, 1481, 1486, 1490, 1497, 1500, 1502, 1521, 1616, 1625, 1772, 3018, 3029, 3029, 3032, 3038, 3044, 3052, 3052, 3061, 3096, 3099, 3100, 3106, 3113, 3117, 3120, 3165, 3189, 3506
Zero-point energy: 8.627 eV
Entropy at 298.15 K (vibrations below 60 cm^-1 counted as 60): 555.6 J/(mol K)
Rotational constants (GHz): 0.635, 0.246, 0.193

### COS(=O)(=O)OCc1ccc(C(F)(F)F)cc1, C9H9F3O4S

Harmonic vibrations (cm^-1): 7, 20, 33, 41, 82, 106, 122, 162, 184, 229, 252, 271, 324, 350, 389, 408, 414, 419, 462, 501, 549, 573, 585, 601, 607, 645, 653, 744, 770, 781, 828, 843, 858, 874, 979, 995, 1000, 1007, 1041, 1063, 1090, 1131, 1181, 1188, 1206, 1207, 1210, 1231, 1248, 1278, 1338, 1354, 1359, 1401, 1451, 1455, 1479, 1500, 1506, 1512, 1561, 1634, 1671, 3067, 3096, 3159, 3160, 3181, 3188, 3194, 3207, 3219
Zero-point energy: 4.986 eV
Entropy at 298.15 K (vibrations below 60 cm^-1 counted as 60): 533.1 J/(mol K)
Rotational constants (GHz): 1.045, 0.203, 0.197